Bonds broken and formed, calculated (gas phase, 298.15 K, bond dissociation enthalpies in kcal/mol, ±0.5 kcal/mol)

S=CCc1ccccc1 + OO (hydrogen peroxide) -> O (water) + OC(C=S)c1ccccc1; broken H-C in S=CCc1ccccc1 73.5, O-O in OO (hydrogen peroxide) 50.1; formed H-O in O (water) 118.6, C-O in OC(C=S)c1ccccc1 70.6; ΔH 123.6 - 189.2 = -65.6 kcal/mol